Calculated conformers (gas phase, atoms numbered as in the SMILES, hydrogens last, from a machine-learned potential, ±0.1 kcal/mol)

O=C(NC1CCSCC1)c1ccc2c(c1)CCCC2

| conformer | shape | energy above the lowest (kcal/mol) |
| --- | --- | --- |
| 1 | O1-C2-N3-C4 6°; C2-N3-C4-C5 76°; O1-C2-C10-C11 157°; N3 on C4 equatorial | 0.00 |
| 2 | O1-C2-N3-C4 6°; C2-N3-C4-C5 -159°; O1-C2-C10-C11 -22°; N3 on C4 equatorial | 0.13 |
| 3 | O1-C2-N3-C4 0°; C2-N3-C4-C5 -151°; O1-C2-C10-C11 -155°; N3 on C4 equatorial | 0.19 |
| 4 | O1-C2-N3-C4 4°; C2-N3-C4-C5 158°; O1-C2-C10-C11 157°; N3 on C4 axial | 0.93 |
| 5 | O1-C2-N3-C4 -3°; C2-N3-C4-C5 78°; O1-C2-C10-C11 23°; N3 on C4 axial | 1.03 |

CC[C@@H]1CCC[C@@](C/C=N/O)(C(C)=O)N1

| conformer | shape | energy above the lowest (kcal/mol) |
| --- | --- | --- |
| 1 | C1-C2-C3-C4 -178°; C6-C7-C8-C9 -58°; C7-C8-C9-N10 121°; C9-N10-O11-H31 -179°; C6-C7-C12-C13 -38°; C2 on C3 equatorial; C8 on C7 equatorial; C12 on C7 axial | 0.00 |
| 2 | C1-C2-C3-C4 -171°; C6-C7-C8-C9 -60°; C7-C8-C9-N10 -103°; C9-N10-O11-H31 178°; C6-C7-C12-C13 159°; C2 on C3 equatorial; C8 on C7 equatorial; C12 on C7 axial | 1.10 |
| 3 | C1-C2-C3-C4 58°; C6-C7-C8-C9 177°; C7-C8-C9-N10 -115°; C9-N10-O11-H31 -179°; C6-C7-C12-C13 -43°; C2 on C3 equatorial; C8 on C7 equatorial; C12 on C7 axial | 1.40 |
| 4 | C1-C2-C3-C4 -61°; C6-C7-C8-C9 66°; C7-C8-C9-N10 117°; C9-N10-O11-H31 179°; C6-C7-C12-C13 170°; C2 on C3 equatorial; C8 on C7 equatorial; C12 on C7 axial | 1.88 |
| 5 | C1-C2-C3-C4 -62°; C6-C7-C8-C9 -178°; C7-C8-C9-N10 113°; C9-N10-O11-H31 -179°; C6-C7-C12-C13 146°; C2 on C3 equatorial; C8 on C7 equatorial; C12 on C7 axial | 2.52 |

CC[C@@H]1CCC[C@@](C/C=N\O)(C(C)=O)N1

| conformer | shape | energy above the lowest (kcal/mol) |
| --- | --- | --- |
| 1 | C1-C2-C3-C4 -172°; C6-C7-C8-C9 56°; C7-C8-C9-N10 -118°; C9-N10-O11-H31 -180°; C6-C7-C12-C13 161°; C2 on C3 equatorial; C8 on C7 equatorial; C12 on C7 axial | 0.00 |
| 2 | C1-C2-C3-C4 -60°; C6-C7-C8-C9 57°; C7-C8-C9-N10 98°; C9-N10-O11-H31 -179°; C6-C7-C12-C13 162°; C2 on C3 equatorial; C8 on C7 equatorial; C12 on C7 axial | 0.33 |
| 3 | C1-C2-C3-C4 -172°; C6-C7-C8-C9 -67°; C7-C8-C9-N10 102°; C9-N10-O11-H31 178°; C6-C7-C12-C13 160°; C2 on C3 equatorial; C8 on C7 equatorial; C12 on C7 axial | 0.42 |
| 4 | C1-C2-C3-C4 -61°; C6-C7-C8-C9 69°; C7-C8-C9-N10 133°; C9-N10-O11-H31 -179°; C6-C7-C12-C13 168°; C2 on C3 equatorial; C8 on C7 equatorial; C12 on C7 axial | 0.88 |
| 5 | C1-C2-C3-C4 66°; C6-C7-C8-C9 -174°; C7-C8-C9-N10 -110°; C9-N10-O11-H31 -178°; C6-C7-C12-C13 159°; C2 on C3 equatorial; C8 on C7 equatorial; C12 on C7 axial | 1.86 |

CC[C@@H]1CCC[C@](C/C=N/O)(C(C)=O)N1

| conformer | shape | energy above the lowest (kcal/mol) |
| --- | --- | --- |
| 1 | C1-C2-C3-C4 -61°; C6-C7-C8-C9 -177°; C7-C8-C9-N10 122°; C9-N10-O11-H31 180°; C6-C7-C12-C13 76°; C2 on C3 equatorial; C8 on C7 axial; C12 on C7 equatorial | 0.00 |
| 2 | C1-C2-C3-C4 66°; C6-C7-C8-C9 -177°; C7-C8-C9-N10 122°; C9-N10-O11-H31 -180°; C6-C7-C12-C13 76°; C2 on C3 equatorial; C8 on C7 axial; C12 on C7 equatorial | 0.62 |
| 3 | C1-C2-C3-C4 -169°; C6-C7-C8-C9 -177°; C7-C8-C9-N10 122°; C9-N10-O11-H31 -180°; C6-C7-C12-C13 76°; hydrogen bond N15-H···O14 2.08 Å | 1.93 |
| 4 | C1-C2-C3-C4 -62°; C6-C7-C8-C9 72°; C7-C8-C9-N10 -113°; C9-N10-O11-H31 178°; C6-C7-C12-C13 71°; hydrogen bond N15-H···O14 2.05 Å | 3.21 |
| 5 | C1-C2-C3-C4 -65°; C6-C7-C8-C9 -180°; C7-C8-C9-N10 117°; C9-N10-O11-H31 -180°; C6-C7-C12-C13 64°; hydrogen bond N15-H···O14 2.14 Å | 3.54 |

CC[C@@H]1CCC[C@](C/C=N\O)(C(C)=O)N1

| conformer | shape | energy above the lowest (kcal/mol) |
| --- | --- | --- |
| 1 | C1-C2-C3-C4 -61°; C6-C7-C8-C9 -175°; C7-C8-C9-N10 137°; C9-N10-O11-H31 -180°; C6-C7-C12-C13 78°; C2 on C3 equatorial; C8 on C7 axial; C12 on C7 equatorial | 0.00 |
| 2 | C1-C2-C3-C4 -64°; C6-C7-C8-C9 -49°; C7-C8-C9-N10 -96°; C9-N10-O11-H31 -178°; C6-C7-C12-C13 28°; C2 on C3 equatorial; C8 on C7 axial; C12 on C7 equatorial | 2.03 |
| 3 | C1-C2-C3-C4 -170°; C6-C7-C8-C9 -176°; C7-C8-C9-N10 133°; C9-N10-O11-H31 180°; C6-C7-C12-C13 78°; hydrogen bond N15-H···O14 2.09 Å | 2.03 |
| 4 | C1-C2-C3-C4 60°; C6-C7-C8-C9 -49°; C7-C8-C9-N10 -95°; C9-N10-O11-H31 -178°; C6-C7-C12-C13 28°; C2 on C3 equatorial; C8 on C7 axial; C12 on C7 equatorial | 2.72 |
| 5 | C1-C2-C3-C4 -169°; C6-C7-C8-C9 70°; C7-C8-C9-N10 -108°; C9-N10-O11-H31 -178°; C6-C7-C12-C13 75°; hydrogen bond N15-H···O14 2.06 Å | 3.17 |

O=C1OC[C@@H](CCO)[C@@H]1c1ccc(Cl)cc1

| conformer | shape | energy above the lowest (kcal/mol) |
| --- | --- | --- |
| 1 | C4-C5-C6-C7 -70°; C5-C6-C7-O8 64°; C6-C7-O8-H24 179°; C5-C9-C10-C11 -73° | 0.00 |
| 2 | C4-C5-C6-C7 -69°; C5-C6-C7-O8 63°; C6-C7-O8-H24 77°; C5-C9-C10-C11 -75° | 0.70 |
| 3 | C4-C5-C6-C7 -174°; C5-C6-C7-O8 61°; C6-C7-O8-H24 -171°; C5-C9-C10-C11 129° | 0.83 |
| 4 | C4-C5-C6-C7 -59°; C5-C6-C7-O8 -57°; C6-C7-O8-H24 -177°; C5-C9-C10-C11 -71° | 0.92 |
| 5 | C4-C5-C6-C7 -66°; C5-C6-C7-O8 -61°; C6-C7-O8-H24 -179°; C5-C9-C10-C11 178° | 1.17 |